Geometry, calculated (isolated molecules, Å, at the energy minimum):

C#Cc1cc(CC#N)n[nH]1, C7H5N3

15
C#Cc1cc(CC#N)n[nH]1 C7H5N3
C -3.8328 -0.3590 0.1841
C -2.6520 -0.1134 0.1948
C -1.2678 0.1864 0.2134
C -0.1790 -0.4556 -0.3465
C 0.9237 0.3259 0.0362
C 2.3724 0.1408 -0.3027
C 2.6696 -1.2394 -0.6824
N 2.8804 -2.3313 -0.9960
N 0.5597 1.3699 0.7767
N -0.7708 1.2667 0.8667
H -4.8704 -0.5838 0.1702
H -0.1867 -1.3590 -0.9287
H 2.6567 0.7896 -1.1317
H 2.9874 0.4182 0.5516
H -1.2902 1.9440 1.3943

Rotational constants (GHz): 3.178, 0.766, 0.623

C#Cc1cc(CN)[nH]n1, C6H7N3

16
C#Cc1cc(CN)[nH]n1 C6H7N3
C -0.2028 -0.1200 -4.2703
C -0.2421 0.0311 -3.0742
C -0.2518 0.1787 -1.6580
C 0.6620 -0.3755 -0.7316
C 0.2146 0.0529 0.4971
C 0.7239 -0.1293 1.8887
N -0.3926 -0.0541 2.8313
N -0.8848 0.7996 0.2531
N -1.2007 0.8926 -1.0453
H -0.1829 -0.2465 -5.3238
H 1.5146 -0.9941 -0.9449
H 1.2942 -1.0606 1.9354
H 1.4128 0.6813 2.1304
H -0.0479 0.0160 3.7782
H -0.9501 -0.8969 2.7807
H -1.4666 1.2247 0.9531

Rotational constants (GHz): 6.627, 0.856, 0.774

C#Cc1cc(F)[nH]n1, C5H3FN2

11
C#Cc1cc(F)[nH]n1 C5H3FN2
C 2.0265 1.5389 -1.6532
C 1.1883 0.8955 -1.0731
C 0.2161 0.1522 -0.3462
C 0.0622 0.1076 1.0630
C -0.9987 -0.7348 1.2236
F -1.6113 -1.1636 2.3100
N -1.4184 -1.1403 0.0128
N -0.6811 -0.6042 -0.9803
H 2.7608 2.0984 -2.1770
H 0.6331 0.6115 1.8186
H -2.1775 -1.7612 -0.1983

Rotational constants (GHz): 7.476, 1.274, 1.088

C#Cc1cc(F)n[nH]1, C5H3FN2

11
C#Cc1cc(F)n[nH]1 C5H3FN2
C 0.9394 -1.0366 -2.4867
C 0.5438 -0.5945 -1.4366
C 0.0820 -0.0650 -0.2064
C -0.5537 -0.6644 0.8663
C -0.7378 0.3991 1.7579
F -1.3105 0.3278 2.9452
N -0.2794 1.5527 1.3230
N 0.2199 1.2457 0.1135
H 1.2838 -1.4334 -3.4093
H -0.8326 -1.6945 0.9765
H 0.6450 1.9632 -0.4433

Rotational constants (GHz): 7.637, 1.268, 1.088